Calculated positions (Å), a relaxed molecule. Atoms in the order of the SMILES, hydrogens last

FC(F)(F)[C@H]1CC[C@@H](C(F)(F)F)CC1:

atom x y z
F1 2.040 -1.230 0.479
C2 1.209 -1.565 1.478
F3 1.106 -2.901 1.459
F4 1.830 -1.239 2.620
C5 -0.151 -0.909 1.387
C6 -0.077 0.616 1.506
C7 0.373 1.313 0.224
C8 -0.504 0.887 -0.950
C9 -0.102 1.602 -2.215
F10 -0.175 2.933 -2.077
F11 -0.896 1.274 -3.244
F12 1.154 1.315 -2.583
C13 -0.470 -0.628 -1.139
C14 -0.924 -1.335 0.135
H15 -0.673 -1.298 2.264
H16 0.570 0.896 2.336
H17 -1.081 0.965 1.758
H18 0.314 2.392 0.363
H19 1.412 1.070 0.002
H20 -1.536 1.199 -0.758
H21 -1.123 -0.915 -1.962
H22 0.542 -0.933 -1.406
H23 -0.868 -2.415 0.009
H24 -1.975 -1.093 0.312